Calculated enthalpies of homolysis of O=C(O)C1CN(Cc2ccccc2)CCO1 (gas phase, 298.15 K, some bonds left out, ±3 kJ/mol)

bond: radicals formed, enthalpy of homolysis (kJ/mol)
- C-O: O=[C]C1CN(Cc2ccccc2)CCO1 + [OH], 458
- C-C: O=[C]O + [CH]1CN(Cc2ccccc2)CCO1, 374
- C-N: O=C(O)C1C[N]CCO1 + [CH2]c1ccccc1, 297
- C-C: [CH2]N1CCOC(C(=O)O)C1 + [c]1ccccc1, 404
- O-H: [O]C(=O)C1CN(Cc2ccccc2)CCO1 + [H], 463
- C-H: O=C(O)C1[CH]N(Cc2ccccc2)CCO1 + [H], 390
- C-H: O=C(O)C1CN([CH]c2ccccc2)CCO1 + [H], 362
- C-H: O=C(O)C1CN(Cc2[c]cccc2)CCO1 + [H], 473
- C-H: O=C(O)C1CN(Cc2c[c]ccc2)CCO1 + [H], 477
- C-H: O=C(O)C1CN(Cc2cc[c]cc2)CCO1 + [H], 472
- C-H: O=C(O)C1CN(Cc2ccccc2)[CH]CO1 + [H], 400
- C-H: O=C(O)C1CN(Cc2ccccc2)C[CH]O1 + [H], 415